**Calculated conformers (isolated molecules, atoms numbered as in the SMILES, hydrogens last, from a machine-learned potential, ±0.4 kJ/mol)**

O=C(O)N1CCO[C@H](C2CC2)C1

conformer	shape	relative energy (kJ/mol)
1	O1-C2-O3-H13 0°; O1-C2-N4-C5 -6°; O7-C8-C9-C10 82°	0.0
2	O1-C2-O3-H13 1°; O1-C2-N4-C5 174°; O7-C8-C9-C10 152°	0.1
3	O1-C2-O3-H13 0°; O1-C2-N4-C5 -7°; O7-C8-C9-C10 34°	0.9

O=C(O)N1CCOCC1

conformer	shape	relative energy (kJ/mol)
1	O1-C2-O3-H10 0°; O1-C2-N4-C5 171°	0.0
2	O1-C2-O3-H10 -1°; O1-C2-N4-C5 -178°	20.7

O=C[C@H]1CN(C(F)(F)F)CCO1

conformer	shape	relative energy (kJ/mol)
1	O1-C2-C3-C4 38°; C4-N5-C6-F7 -176°; C2 on C3 equatorial; C6 on N5 equatorial	0.0
2	O1-C2-C3-C4 40°; C4-N5-C6-F7 55°; C2 on C3 axial; C6 on N5 equatorial	5.0
3	O1-C2-C3-C4 -119°; C4-N5-C6-F7 63°; C2 on C3 equatorial; C6 on N5 equatorial	11.1
4	O1-C2-C3-C4 48°; C4-N5-C6-F7 -63°	25.7
5	O1-C2-C3-C4 43°; C4-N5-C6-F7 -62°	27.3